# Reaction enthalpies from bond strengths (computed, isolated molecules, 298.15 K, bond dissociation enthalpies in kcal/mol, from a machine-learned potential, ±0.5 kcal/mol)

O=S(=O)(O)OCBr + Br → BrBr + COS(=O)(=O)O
Broken: Br-C in O=S(=O)(O)OCBr 66.9, Br-H in Br 87.2
Formed: Br-Br in BrBr 46.0, C-H in COS(=O)(=O)O 101.7
ΔH = 154.1 - 147.7 = 6.4 kcal/mol

O=S(=O)(O)OCC(F)(F)F + [H][H] → O=S(=O)(O)OCC(F)F + F
Broken: C-F in O=S(=O)(O)OCC(F)(F)F 126.0, H-H in [H][H] 104.1
Formed: C-H in O=S(=O)(O)OCC(F)F 102.2, F-H in F 136.3
ΔH = 230.1 - 238.5 = -8.4 kcal/mol

O=S(=O)(O)OCC1CCC1 + S → SCC1CCC1 + O=S(=O)(O)O
Broken: C-O in O=S(=O)(O)OCC1CCC1 90.4, S-H in S 90.9
Formed: C-S in SCC1CCC1 74.5, O-H in O=S(=O)(O)O 109.7
ΔH = 181.3 - 184.2 = -2.9 kcal/mol

O=S(=O)(O)OCC1CO1 + C → CCC1CO1 + O=S(=O)(O)O
Broken: C-O in O=S(=O)(O)OCC1CO1 90.9, C-H in C 104.7
Formed: C-C in CCC1CO1 87.7, O-H in O=S(=O)(O)O 109.7
ΔH = 195.6 - 197.4 = -1.8 kcal/mol

O=S(=O)(O)OCCCl + S → SCCCl + O=S(=O)(O)O
Broken: C-O in O=S(=O)(O)OCCCl 88.7, S-H in S 90.9
Formed: C-S in SCCCl 74.4, O-H in O=S(=O)(O)O 109.7
ΔH = 179.6 - 184.1 = -4.5 kcal/mol